Fish of single atoms of H, H14, calculated

Start (Å):
H (1.66, 0.45, -0.08); H (0.83, 0.87, 0.06); H (0.14, 1.27, 0.02); H (-0.50, 0.78, 0.01); H (-1.12, 0.28, 0.01); H (-1.90, -0.39, 0.04); H (-2.42, -0.93, -0.09); H (-2.58, -0.12, -0.09); H (-2.52, 0.88, 0.01); H (-1.76, 0.41, 0.01); H (-0.76, -0.88, -0.08); H (0.14, -1.20, 0.02); H (0.92, -0.78, -0.07); H (1.89, -0.47, -0.03)

Relaxed: 7 H2 (hydrogen)
Energy released: 430 kcal/mol, ±2%

Relaxed positions (Å):
H (4.08, 1.77, 0.07); H (3.44, 2.15, 0.04); H (0.71, 3.20, -0.01); H (0.01, 2.94, 0.04); H (-1.97, 0.93, 0.07); H (-3.32, -1.68, 0.03); H (-3.80, -2.25, -0.00); H (-5.41, 0.22, -0.18); H (-5.96, 0.70, -0.35); H (-2.69, 1.09, 0.01); H (-0.55, -2.56, 0.15); H (0.18, -2.65, 0.06); H (3.40, -2.14, -0.15); H (3.87, -1.58, -0.05)

* * *

Heart of single atoms of C, H and S, C6H6S7

Start (Å):
S (0.16, 1.35, 0.07); C (1.73, 2.99, -0.09); S (2.84, 2.90, -0.09); H (3.83, 2.16, 0.08); C (4.09, 1.04, 0.02); S (3.67, -0.22, -0.00); H (2.97, -1.14, 0.01); C (2.10, -2.12, -0.03); S (1.22, -2.94, 0.05); H (0.43, -3.88, -0.04); C (-1.13, -2.96, 0.00); S (-2.03, -2.17, 0.06); H (-2.98, -1.21, 0.03); C (-3.73, -0.13, -0.05); S (-4.13, 0.97, -0.04); H (-4.00, 2.13, 0.06); C (-2.89, 3.00, 0.06); S (-1.80, 2.99, -0.00); H (-0.58, 2.40, -0.02)

Relaxed: C3H3S3, C2H2S3 and CHS
Energy released: 7287 kJ/mol, ±2%

Heated to 2200 K, 1.5 ps at each temperature: C3H3S3, CHS2 and 2 CHS

* * *

Table of single atoms of Cl and Na, Na7Cl15

Start (Å):
Cl (-5.77, -3.87, -0.04); Cl (-2.91, -3.80, -0.06); Cl (-0.29, -3.84, -0.03); Na (2.40, -3.70, 0.09); Na (5.21, -3.92, 0.07); Cl (5.69, -1.78, -0.02); Cl (5.86, 1.08, -0.07); Cl (5.71, 3.84, 0.00); Cl (3.02, 3.87, -0.03); Na (0.28, 3.84, 0.01); Cl (-2.44, 3.82, 0.11); Na (-5.14, 3.76, 0.01); Cl (-5.66, 1.68, -0.02); Cl (-5.82, -1.16, 0.07); Cl (-5.83, -3.79, -2.85); Na (-5.79, -3.86, -5.70); Cl (-5.71, 3.85, -2.87); Na (-5.82, 3.81, -5.74); Na (5.82, -3.83, -2.88); Cl (5.70, -3.88, -5.75); Cl (5.77, 3.84, -2.81); Cl (5.62, 3.76, -5.72)

Relaxed: Na7Cl15
Energy released: 20.5 eV, ±2%

Relaxed positions (Å):
Cl -1.86 -4.19 -0.50
Cl -1.67 -2.21 -0.27
Cl -1.27 0.78 -0.41
Na 1.13 -0.23 -0.11
Na 4.82 -3.67 -0.28
Cl 2.81 -2.16 0.11
Cl 5.98 1.24 1.19
Cl 4.49 1.45 -0.13
Cl 2.23 1.03 -2.19
Na -0.08 2.36 -2.59
Cl -1.51 4.43 -1.83
Na -2.81 2.93 -0.15
Cl -4.99 0.09 -1.90
Cl -4.83 -1.95 -2.28
Cl -1.90 1.44 -4.29
Na -2.37 -0.45 -2.61
Cl -5.02 2.68 -1.49
Na -3.36 3.40 -3.40
Na 4.10 -0.88 -1.96
Cl 6.00 -2.55 -2.16
Cl 0.64 -1.18 -3.20
Cl -0.61 -2.65 -3.78

Heated to 2200 K, 1.5 ps at each temperature: Na7Cl7 and 4 Cl2